## Conformers (computed, isolated molecules, atoms numbered as in the SMILES, hydrogens last, from a machine-learned potential, ±0.4 kJ/mol)

### CN[C@H]1[C@H]2C[C@@H](B(O)O)[C@H](Cc3ccco3)[C@@H]2CCC[C@H]1C

| conformer | shape | relative energy (kJ/mol) |
| --- | --- | --- |
| 1 | C1-N2-C3-C4 127°; C5-C6-B7-O8 21°; C6-B7-O8-H32 177°; C6-B7-O9-H33 1°; C6-C10-C11-C12 65° | 0.00 |
| 2 | C1-N2-C3-C4 76°; C5-C6-B7-O8 -173°; C6-B7-O8-H32 -178°; C6-B7-O9-H33 -2°; C6-C10-C11-C12 171° | 14.42 |
| 3 | C1-N2-C3-C4 128°; C5-C6-B7-O8 52°; C6-B7-O8-H32 -1°; C6-B7-O9-H33 1°; C6-C10-C11-C12 173° | 16.00 |
| 4 | C1-N2-C3-C4 59°; C5-C6-B7-O8 -86°; C6-B7-O8-H32 -4°; C6-B7-O9-H33 14°; C6-C10-C11-C12 63° | 18.33 |

### C1=CC(c2ccco2)C=C1

| conformer | shape | relative energy (kJ/mol) |
| --- | --- | --- |
| 1 | C2-C3-C4-C5 121° | 0.00 |
| 2 | C2-C3-C4-C5 59° | 1.97 |

### C1CN[C@H]2CN[C@H]3CCO[C@@]32C1

| conformer | shape | relative energy (kJ/mol) |
| --- | --- | --- |
| 1 | C5 on C4 axial; O10 on C11 axial; C7 on C11 equatorial | 0.00 |
| 2 | C5 on C4 axial; O10 on C11 axial; C7 on C11 equatorial | 3.87 |
| 3 | differs in other angles | 9.75 |

### C1CN[C@H]2CN[C@@H]3CCO[C@]32C1

| conformer | shape | relative energy (kJ/mol) |
| --- | --- | --- |
| 1 | C5 on C4 equatorial; O10 on C11 axial; C7 on C11 equatorial | 0.00 |
| 2 | C5 on C4 equatorial; O10 on C11 axial; C7 on C11 equatorial | 12.46 |
| 3 | differs in other angles | 14.64 |

### C1CN[C@H]2CN[C@@H]3CCO[C@@]32C1

| conformer | shape | relative energy (kJ/mol) |
| --- | --- | --- |
| 1 | C5 on C4 equatorial; O10 on C11 equatorial; C7 on C11 axial | 0.00 |
| 2 | C5 on C4 equatorial; O10 on C11 equatorial; C7 on C11 axial | 6.31 |
| 3 | differs in other angles | 10.55 |
| 4 | differs in other angles | 14.73 |
| 5 | differs in other angles | 17.31 |

### CS/C=C/C=N/CN

| conformer | shape | relative energy (kJ/mol) |
| --- | --- | --- |
| 1 | C1-S2-C3-C4 -178°; C3-C4-C5-N6 180°; C5-N6-C7-N8 -124°; N6-C7-N8-H17 -57° | 0.00 |
| 2 | C1-S2-C3-C4 0°; C3-C4-C5-N6 0°; C5-N6-C7-N8 122°; N6-C7-N8-H17 57° | 0.67 |
| 3 | C1-S2-C3-C4 164°; C3-C4-C5-N6 -180°; C5-N6-C7-N8 119°; N6-C7-N8-H17 171° | 10.38 |
| 4 | C1-S2-C3-C4 -172°; C3-C4-C5-N6 179°; C5-N6-C7-N8 118°; N6-C7-N8-H17 172° | 10.40 |